Proton affinities (computed, gas phase, 298.15 K, ±0.5 kcal/mol)

C#CCOC(=O)CS

ion formed	atom	proton affinity (kcal/mol)
C#CCOC(=[OH+])CS	O	194.9
C#CCOC(=O)C[SH2+]	S	189.8
C#CC[OH+]C(=O)CS	O	179.0

N=C(O)CBr

ion formed	atom	proton affinity (kcal/mol)
[NH2+]=C(O)CBr	N	214.0
N=C([OH2+])CBr	O	171.3

C=CCCS(=O)(=O)O

ion formed	atom	proton affinity (kcal/mol)
C=CCCS(=O)(O)=[OH+]	O	188.8
C=CCCS(=O)(=O)[OH2+]	O	174.6

CSC=CCC(F)F

ion formed	atom	proton affinity (kcal/mol)
C[SH+]C=CCC(F)F	S	197.2